## Calculated bond strengths (isolated molecules, 298.15 K, some bonds left out, machine-learned potential, ±0.5 kcal/mol)

### CCCNC(=O)OCC1CC1

bond: radicals formed | bond dissociation enthalpy (kcal/mol)
C-H: CCCNC(=O)OCC1[CH]C1 + [H] | 109.0
N-H: CCC[N]C(=O)OCC1CC1 + [H] | 107.8
C-H: CCCNC(=O)OC[C]1CC1 + [H] | 107.2
C-N: CCC[NH] + O=[C]OCC1CC1 | 101.6
C-H: [CH2]CCNC(=O)OCC1CC1 + [H] | 101.6
C-O: CCCN[C]=O + [O]CC1CC1 | 99.3
C-H: C[CH]CNC(=O)OCC1CC1 + [H] | 99.2
C-C: [CH2]OC(=O)NCCC + [CH]1CC1 | 98.9
C-N: [CH2]CC + [NH]C(=O)OCC1CC1 | 96.8
C-H: CCCNC(=O)O[CH]C1CC1 + [H] | 96.7
C-H: CC[CH]NC(=O)OCC1CC1 + [H] | 94.2
C-C: [CH3] + [CH2]CNC(=O)OCC1CC1 | 90.6
C-O: CCCNC([O])=O + [CH2]C1CC1 | 87.0
C-C: [CH2]C + [CH2]NC(=O)OCC1CC1 | 83.3

### C[Si](C)(C)C1CCC(c2ccncc2)C1=O

C-H: C[Si](C)(C)C1CCC(c2[c]cncc2)C1=O + [H] | 112.0
C-H: C[Si](C)(C)C1CCC(c2c[c]ncc2)C1=O + [H] | 107.0
C-H: [CH2][Si](C)(C)C1CCC(c2ccncc2)C1=O + [H] | 101.0
C-H: C[Si](C)(C)C1C[CH]C(c2ccncc2)C1=O + [H] | 97.9
C-H: C[Si](C)(C)C1[CH]CC(c2ccncc2)C1=O + [H] | 96.7
C-C: C[Si](C)(C)C1CC[CH]C1=O + [c]1ccncc1 | 94.8
C-Si: [CH3] + C[Si](C)C1CCC(c2ccncc2)C1=O | 92.7
C-H: C[Si](C)(C)[C]1CCC(c2ccncc2)C1=O + [H] | 89.9
C-Si: C[Si](C)C + O=C1[CH]CCC1c1ccncc1 | 84.8
C-H: C[Si](C)(C)C1CC[C](c2ccncc2)C1=O + [H] | 81.6

### CCCOC(=O)C(N)Br

N-H: CCCOC(=O)C([NH])Br + [H] | 105.2
C-O: CCC[O] + NC(Br)[C]=O | 102.5
C-H: [CH2]CCOC(=O)C(N)Br + [H] | 101.9
C-H: C[CH]COC(=O)C(N)Br + [H] | 99.2
C-H: CC[CH]OC(=O)C(N)Br + [H] | 99.2
C-O: [CH2]CC + NC(Br)C([O])=O | 94.1
C-C: [CH3] + [CH2]COC(=O)C(N)Br | 91.3
C-C: [CH2]C + [CH2]OC(=O)C(N)Br | 90.6
C-C: CCCO[C]=O + N[CH]Br | 89.2
C-H: CCCOC(=O)[C](N)Br + [H] | 86.8
C-N: CCCOC(=O)[CH]Br + [NH2] | 86.1
C-Br: CCCOC(=O)[CH]N + [Br] | 54.5

### CC(C)COC(=O)C(O)C(C)(C)C

O-H: CC(C)COC(=O)C([O])C(C)(C)C + [H] | 109.1
C-H: [CH2]C(C)COC(=O)C(O)C(C)(C)C + [H] | 102.0
C-H: [CH2]C(C)(C)C(O)C(=O)OCC(C)C + [H] | 101.9
C-O: CC(C)C[O] + CC(C)(C)C(O)[C]=O | 100.6
C-H: CC(C)[CH]OC(=O)C(O)C(C)(C)C + [H] | 98.9
C-H: C[C](C)COC(=O)C(O)C(C)(C)C + [H] | 97.0
C-O: CC(C)COC(=O)[CH]C(C)(C)C + [OH] | 90.9
C-C: CC(C)CO[C]=O + CC(C)(C)[CH]O | 90.3
C-C: C[CH]C + [CH2]OC(=O)C(O)C(C)(C)C | 89.4
C-C: [CH3] + C[CH]COC(=O)C(O)C(C)(C)C | 89.0
C-C: C[C](C)C(O)C(=O)OCC(C)C + [CH3] | 87.0
C-H: CC(C)COC(=O)[C](O)C(C)(C)C + [H] | 84.3
C-C: CC(C)COC(=O)[CH]O + C[C](C)C | 72.8

### [N-]=[N+]=CC(=O)CB(O)O

B-O: [N-]=[N+]=CC(=O)C[B]O + [OH] | 147.1
O-H: [N-]=[N+]=CC(=O)CB([O])O + [H] | 113.1
C-H: [N-]=[N+]=[C]C(=O)CB(O)O + [H] | 106.8
C-B: [CH2]C(=O)C=[N+]=[N-] + O[B]O | 101.3
C-H: [N-]=[N+]=CC(=O)[CH]B(O)O + [H] | 92.5
C-C: [CH]=[N+]=[N-] + O=[C]CB(O)O | 88.2
C-C: [N-]=[N+]=C[C]=O + [CH2]B(O)O | 82.1

### CC(C)(CN)CC(N)=O

N-H: CC(C)(CN)CC([NH])=O + [H] | 113.4
C-H: [CH2]C(C)(CN)CC(N)=O + [H] | 102.5
C-N: CC(C)(CN)C[C]=O + [NH2] | 100.5
N-H: CC(C)(C[NH])CC(N)=O + [H] | 100.2
C-H: CC(C)([CH]C(N)=O)CN + [H] | 97.3
C-H: CC(C)([CH]N)CC(N)=O + [H] | 93.8
C-C: [CH2]C(C)(C)CN + N[C]=O | 90.0
C-N: [CH2]C(C)(C)CC(N)=O + [NH2] | 89.8
C-C: C[C](C)CN + [CH2]C(N)=O | 86.6
C-C: [CH3] + C[C](CN)CC(N)=O | 86.4
C-C: C[C](C)CC(N)=O + [CH2]N | 82.2